Conformers, computed (gas phase, atoms numbered as in the SMILES, hydrogens last, ±0.4 kJ/mol)

**CP(C)[C@]1(C(N)=O)S[C@H]2CCNC[C@H]2[C@@H]1C(=O)NC1CCCCC1**

{"conformer": "1", "shape": "C1-P2-C4-C5 174°; P2-C4-C5-N6 -102°; C4-C5-N6-H31 -17°; C14-C15-C16-O17 -22°; C15-C16-N18-C19 175°; S8 on C9 equatorial; C15 on C14 axial; N18 on C19 axial; hydrogen bond N18-H···O7 1.98 Å", "relative_energy_kj_per_mol": 0.0}
{"conformer": "2", "shape": "C1-P2-C4-C5 -65°; P2-C4-C5-N6 -46°; C4-C5-N6-H31 -1°; C14-C15-C16-O17 -25°; C15-C16-N18-C19 177°; S8 on C9 equatorial; C15 on C14 axial; N18 on C19 axial; hydrogen bond N18-H···O7 2.03 Å", "relative_energy_kj_per_mol": 7.3}

**CC[C@@H]1C=C[C@H](N(C)C)C=C1**

{"conformer": "1", "shape": "C1-C2-C3-C4 62°; C5-C6-N7-C8 -69°", "relative_energy_kj_per_mol": 0.0}
{"conformer": "2", "shape": "C1-C2-C3-C4 -172°; C5-C6-N7-C8 -56°", "relative_energy_kj_per_mol": 2.4}
{"conformer": "3", "shape": "C1-C2-C3-C4 -63°; C5-C6-N7-C8 70°", "relative_energy_kj_per_mol": 2.5}
{"conformer": "4", "shape": "C1-C2-C3-C4 63°; C5-C6-N7-C8 58°", "relative_energy_kj_per_mol": 12.4}
{"conformer": "5", "shape": "C1-C2-C3-C4 -60°; C5-C6-N7-C8 179°", "relative_energy_kj_per_mol": 13.7}

**CC[C@@H]1C=C[C@@H](N(C)C)C=C1**

{"conformer": "1", "shape": "C1-C2-C3-C4 62°; C5-C6-N7-C8 55°", "relative_energy_kj_per_mol": 0.0}
{"conformer": "2", "shape": "C1-C2-C3-C4 -172°; C5-C6-N7-C8 56°", "relative_energy_kj_per_mol": 1.8}
{"conformer": "3", "shape": "C1-C2-C3-C4 -64°; C5-C6-N7-C8 56°", "relative_energy_kj_per_mol": 1.9}
{"conformer": "4", "shape": "C1-C2-C3-C4 62°; C5-C6-N7-C8 -58°", "relative_energy_kj_per_mol": 13.2}
{"conformer": "5", "shape": "C1-C2-C3-C4 -170°; C5-C6-N7-C8 -179°", "relative_energy_kj_per_mol": 15.2}

**NNc1ccc(OCn2cnnc2)cc1**

{"conformer": "1", "shape": "H16-N1-N2-C3 -83°; N1-N2-C3-C4 -160°; C5-C6-O7-C8 -89°; C6-O7-C8-N9 -68°; O7-C8-N9-C10 95°", "relative_energy_kj_per_mol": 0.0}
{"conformer": "2", "shape": "H16-N1-N2-C3 -84°; N1-N2-C3-C4 25°; C5-C6-O7-C8 3°; C6-O7-C8-N9 -75°; O7-C8-N9-C10 132°", "relative_energy_kj_per_mol": 6.1}
{"conformer": "3", "shape": "H16-N1-N2-C3 -34°; N1-N2-C3-C4 156°; C5-C6-O7-C8 7°; C6-O7-C8-N9 -76°; O7-C8-N9-C10 -51°", "relative_energy_kj_per_mol": 7.2}
{"conformer": "4", "shape": "H16-N1-N2-C3 -34°; N1-N2-C3-C4 -25°; C5-C6-O7-C8 -4°; C6-O7-C8-N9 -178°; O7-C8-N9-C10 -94°", "relative_energy_kj_per_mol": 7.7}
{"conformer": "5", "shape": "H16-N1-N2-C3 -33°; N1-N2-C3-C4 155°; C5-C6-O7-C8 -5°; C6-O7-C8-N9 -176°; O7-C8-N9-C10 -93°", "relative_energy_kj_per_mol": 8.7}

**CC(C)[C@H](O)[C@H](O)CF**

{"conformer": "1", "shape": "C1-C2-C4-O5 -62°; C2-C4-O5-H18 59°; C2-C4-C6-O7 -54°; C4-C6-O7-H20 -169°; C4-C6-C8-F9 176°", "relative_energy_kj_per_mol": 0.0}
{"conformer": "2", "shape": "C1-C2-C4-O5 179°; C2-C4-O5-H18 68°; C2-C4-C6-O7 180°; C4-C6-O7-H20 -41°; C4-C6-C8-F9 -74°; hydrogen bond O7-H···O5 2.12 Å", "relative_energy_kj_per_mol": 2.2}
{"conformer": "3", "shape": "C1-C2-C4-O5 -179°; C2-C4-O5-H18 -171°; C2-C4-C6-O7 177°; C4-C6-O7-H20 72°; C4-C6-C8-F9 -78°; hydrogen bond O5-H···O7 2.21 Å", "relative_energy_kj_per_mol": 6.2}
{"conformer": "4", "shape": "C1-C2-C4-O5 52°; C2-C4-O5-H18 -71°; C2-C4-C6-O7 -178°; C4-C6-O7-H20 -36°; C4-C6-C8-F9 49°; hydrogen bond O7-H···O5 2.14 Å", "relative_energy_kj_per_mol": 8.1}
{"conformer": "5", "shape": "C1-C2-C4-O5 -62°; C2-C4-O5-H18 -93°; C2-C4-C6-O7 78°; C4-C6-O7-H20 -81°; C4-C6-C8-F9 76°; hydrogen bond O5-H···O7 2.16 Å", "relative_energy_kj_per_mol": 8.8}

**CC(C)[C@H](O)[C@@H](O)CF**

{"conformer": "1", "shape": "C1-C2-C4-O5 -59°; C2-C4-O5-H18 175°; C2-C4-C6-O7 69°; C4-C6-O7-H20 35°; C4-C6-C8-F9 -53°; hydrogen bond O7-H···O5 2.16 Å", "relative_energy_kj_per_mol": 0.0}
{"conformer": "2", "shape": "C1-C2-C4-O5 -65°; C2-C4-O5-H18 167°; C2-C4-C6-O7 82°; C4-C6-O7-H20 27°; C4-C6-C8-F9 -51°; hydrogen bond O7-H···O5 2.07 Å", "relative_energy_kj_per_mol": 2.6}
{"conformer": "3", "shape": "C1-C2-C4-O5 62°; C2-C4-O5-H18 168°; C2-C4-C6-O7 80°; C4-C6-O7-H20 27°; C4-C6-C8-F9 -51°; hydrogen bond O7-H···O5 2.07 Å", "relative_energy_kj_per_mol": 3.3}
{"conformer": "4", "shape": "C1-C2-C4-O5 61°; C2-C4-O5-H18 77°; C2-C4-C6-O7 -178°; C4-C6-O7-H20 -45°; C4-C6-C8-F9 -47°; hydrogen bond O7-H···O5 2.19 Å", "relative_energy_kj_per_mol": 5.6}
{"conformer": "5", "shape": "C1-C2-C4-O5 -180°; C2-C4-O5-H18 -72°; C2-C4-C6-O7 68°; C4-C6-O7-H20 -175°; C4-C6-C8-F9 70°", "relative_energy_kj_per_mol": 8.3}